## Enthalpies of isomers (calculated, isolated molecules, 298.15 K)

### C9H10O3 (±0.9 kJ/mol)

isomer: ΔH relative to the lowest isomer listed (kJ/mol)
O=C/C=C/C=C/C=C/CC(=O)O: 0.0
O=C/C=C/C=C/C=C\CC(=O)O: 5.5
O=C/C=C/C=C\C=C\CC(=O)O: 7.1
O=C/C=C/C=C\C=C/CC(=O)O: 12.5

### C8H11NO2S (±2 kJ/mol)

OCC/C(Cc1cccs1)=N/O: 0.0
C=C[C@H](S/C=C/C(N)=O)[C@H]1CO1: 11.0
C=C[C@H](S/C=C\[C@H]1CO1)C(N)=O: 20.8
COCC/C(=N\O)c1cccs1: 36.4
C=C(CO/C=C\CC#N)[S@](C)=O: 82.0
C=C[C@H](S/C=C/C(=C)C)[N+](=O)[O-]: 244.2
C=C[C@H](S/C=C\[N+](=O)[O-])C(=C)C: 248.9
C=CC[C@H](C=C)S/C=C/[N+](=O)[O-]: 261.8

### C5H5BrN4O5S (±1.1 kJ/mol)

O=[N+]([O-])/C(=C\n1cnnc1Br)S(=O)(=O)CO: 0.0
O=[N+]([O-])/C(=C/n1cnnc1Br)S(=O)(=O)CO: 10.6

### C17H26N2O2 (±1.3 kJ/mol)

C(#C[C@]12CCCC[C@@H]1OCC2)[C@@]12CCNC[C@H]1OCNC2: 0.0
C(#C[C@]12CCCC[C@@H]1OCC2)[C@]12CCNC[C@H]1OCNC2: 3.8
C(#C[C@]12CCNC[C@H]1OCNC2)[C@@]12CCCC[C@H]1OCC2: 16.0
C(#C[C@]12CCNC[C@H]1OCNC2)[C@]12CCCC[C@H]1OCC2: 31.3

### C8H11NO (±0.8 kJ/mol)

CC(=O)C[C@H]1CC[C@H]1C#N: 0.0
CC(=O)C[C@H]1CC[C@@H]1C#N: 3.9

### C13H20OSi (±1 kJ/mol)

COc1ccc(/C=C/C[Si](C)(C)C)cc1: 0.0
COc1ccc(/C=C\C[Si](C)(C)C)cc1: 7.5

### C10H10ClNO4S (±1.1 kJ/mol)

CS(=O)(=O)/C=N/OC(=O)Cc1ccc(Cl)cc1: 0.0
CS(=O)(=O)/C=N\OC(=O)Cc1ccc(Cl)cc1: 2.2

### C6H10S2 (±0.8 kJ/mol)

C1C[C@H]2SCC[C@H]2S1: 0.0
C1C[C@@H]2SCC[C@H]2S1: 32.6